**Computed reaction enthalpies from bond strengths (isolated molecules, 298.15 K, bond dissociation enthalpies in kJ/mol, ±2 kJ/mol)**

COP(=O)(OC)OC1CCCC1C=O + water (O) -> COP(=O)(OC)OC1CCCC1O + formaldehyde (C=O): ΔH 64 kJ/mol
  broken: C-C in COP(=O)(OC)OC1CCCC1C=O 341, O-H in water (O) 496
  formed: C-O in COP(=O)(OC)OC1CCCC1O 405, C-H in formaldehyde (C=O) 368

C=CCBr + chloromethane (CCl) -> bromoethane (CCBr) + vinyl chloride (C=CCl): ΔH -4 kJ/mol
  broken: C-C in C=CCBr 420, C-Cl in chloromethane (CCl) 350
  formed: C-C in bromoethane (CCBr) 378, C-Cl in vinyl chloride (C=CCl) 396

CC(C)c1cnn[nH]1 + bromine (BrBr) -> bromomethane (CBr) + CC(Br)c1cnn[nH]1: ΔH -20 kJ/mol
  broken: C-C in CC(C)c1cnn[nH]1 323, Br-Br in bromine (BrBr) 192
  formed: C-Br in bromomethane (CBr) 294, C-Br in CC(Br)c1cnn[nH]1 241

COC(=O)c1cc(O)cc(OC)n1 + hydrogen chloride (Cl) -> COC(=O)c1cc(O)cc(OCCl)n1 + hydrogen ([H][H]): ΔH 62 kJ/mol
  broken: C-H in COC(=O)c1cc(O)cc(OC)n1 413, Cl-H in hydrogen chloride (Cl) 431
  formed: C-Cl in COC(=O)c1cc(O)cc(OCCl)n1 347, H-H in hydrogen ([H][H]) 435

CCCOc1cccc(C(F)(F)F)c1 + hydrogen chloride (Cl) -> CCCCl + Oc1cccc(C(F)(F)F)c1: ΔH -7 kJ/mol
  broken: C-O in CCCOc1cccc(C(F)(F)F)c1 292, Cl-H in hydrogen chloride (Cl) 431
  formed: C-Cl in CCCCl 356, O-H in Oc1cccc(C(F)(F)F)c1 374